Effects of one substituent, computed (gas phase, 298.15 K, ±0.5 kcal/mol)

Bond dissociation enthalpy

substituent: molecule, product, bond dissociation enthalpy (kcal/mol)
carbamoyl: NC(=O)c1ccc(S)o1, NC(=O)c1c[c]c(S)o1 + [H], 119.0
dimethylamino: CN(C)c1ccc(S)o1, CN(C)c1c[c]c(S)o1 + [H], 119.5
amino: Nc1ccc(S)o1, Nc1c[c]c(S)o1 + [H], 119.8
methoxy: COc1ccc(S)o1, COc1c[c]c(S)o1 + [H], 119.9
mercapto: Sc1ccc(S)o1, Sc1[c]cc(S)o1 + [H], 120.0
hydroxy: Oc1ccc(S)o1, Oc1c[c]c(S)o1 + [H], 120.0
methylthio: CSc1ccc(S)o1, CSc1c[c]c(S)o1 + [H], 120.0
tert-butyl: CC(C)(C)c1ccc(S)o1, CC(C)(C)c1c[c]c(S)o1 + [H], 120.0
isopropyl: CC(C)c1ccc(S)o1, CC(C)c1c[c]c(S)o1 + [H], 120.1
cyclopropyl: Sc1ccc(C2CC2)o1, Sc1[c]cc(C2CC2)o1 + [H], 120.1
acetamido: CC(=O)Nc1ccc(S)o1, CC(=O)Nc1c[c]c(S)o1 + [H], 120.1
ethyl: CCc1ccc(S)o1, CCc1c[c]c(S)o1 + [H], 120.1
aminomethyl: NCc1ccc(S)o1, NCc1c[c]c(S)o1 + [H], 120.1
benzyl: Sc1ccc(Cc2ccccc2)o1, Sc1[c]cc(Cc2ccccc2)o1 + [H], 120.1
methyl: Cc1ccc(S)o1, Cc1c[c]c(S)o1 + [H], 120.1
acetoxy: CC(=O)Oc1ccc(S)o1, CC(=O)Oc1c[c]c(S)o1 + [H], 120.1
bromo: Sc1ccc(Br)o1, Sc1[c]cc(Br)o1 + [H], 120.3
hydroxymethyl: OCc1ccc(S)o1, OCc1c[c]c(S)o1 + [H], 120.3
phenyl: Sc1ccc(-c2ccccc2)o1, Sc1[c]cc(-c2ccccc2)o1 + [H], 120.3
fluoro: Fc1ccc(S)o1, Fc1c[c]c(S)o1 + [H], 120.3
chloro: Sc1ccc(Cl)o1, Sc1[c]cc(Cl)o1 + [H], 120.3
methoxycarbonyl: COC(=O)c1ccc(S)o1, COC(=O)c1c[c]c(S)o1 + [H], 120.5
ethynyl: C#Cc1ccc(S)o1, C#Cc1c[c]c(S)o1 + [H], 120.5
methylsulfonyl: CS(=O)(=O)c1ccc(S)o1, CS(=O)(=O)c1c[c]c(S)o1 + [H], 120.8
carboxy: O=C(O)c1ccc(S)o1, O=C(O)c1c[c]c(S)o1 + [H], 120.8
nitro: O=[N+]([O-])c1ccc(S)o1, O=[N+]([O-])c1c[c]c(S)o1 + [H], 121.0
trifluoromethyl: FC(F)(F)c1ccc(S)o1, FC(F)(F)c1c[c]c(S)o1 + [H], 121.0
cyano: N#Cc1ccc(S)o1, N#Cc1c[c]c(S)o1 + [H], 121.1
formyl: O=Cc1ccc(S)o1, O=Cc1c[c]c(S)o1 + [H], 121.6
acetyl: CC(=O)c1ccc(S)o1, CC(=O)c1c[c]c(S)o1 + [H], 121.7
vinyl: C=Cc1ccc(S)o1, C=Cc1c[c]c(S)o1 + [H], 122.1

Deprotonation enthalpy

substituent: molecule, product, deprotonation enthalpy (kcal/mol)
bromo: O=C(NBr)NOC(F)(F)F, O=C([N-]Br)NOC(F)(F)F, 327.6
ethynyl: C#CNC(=O)NOC(F)(F)F, C#C[N-]C(=O)NOC(F)(F)F, 329.3
carboxymethyl: O=C(O)CNC(=O)NOC(F)(F)F, O=C(O)C[N-]C(=O)NOC(F)(F)F, 331.0
2-hydroxyethyl: O=C(NCCO)NOC(F)(F)F, O=C([N-]CCO)NOC(F)(F)F, 340.3
dihydroxyboryl: O=C(NOC(F)(F)F)NB(O)O, O=C([N-]B(O)O)NOC(F)(F)F, 341.5
dimethylamino: CN(C)NC(=O)NOC(F)(F)F, CN(C)[N-]C(=O)NOC(F)(F)F, 344.0
H: NC(=O)NOC(F)(F)F, [NH-]C(=O)NOC(F)(F)F, 348.8

Proton affinity

substituent: molecule, product, proton affinity (kcal/mol)
nitro: O=C(O)CS(=O)(=O)NC[N+](=O)[O-], O=C(O)CS(=O)(=[OH+])NC[N+](=O)[O-], 189.8
fluoro: O=C(O)CS(=O)(=O)NCF, O=C(O)CS(=O)(=[OH+])NCF, 190.5
bromo: O=C(O)CS(=O)(=O)NCBr, O=C(O)CS(=O)(=[OH+])NCBr, 190.5
chloro: O=C(O)CS(=O)(=O)NCCl, O=C(O)CS(=O)(=[OH+])NCCl, 190.6
trifluoromethyl: O=C(O)CS(=O)(=O)NCC(F)(F)F, O=C(O)CS(=O)(=[OH+])NCC(F)(F)F, 191.7
mercapto: O=C(O)CS(=O)(=O)NCS, O=C(O)CS(=O)(=[OH+])NCS, 193.1
methylthio: CSCNS(=O)(=O)CC(=O)O, CSCNS(=O)(=[OH+])CC(=O)O, 193.4
acetoxy: CC(=O)OCNS(=O)(=O)CC(=O)O, CC(=O)OCNS(=O)(=[OH+])CC(=O)O, 193.5
hydroxy: O=C(O)CS(=O)(=O)NCO, O=C(O)CS(=O)(=[OH+])NCO, 195.0
H: CNS(=O)(=O)CC(=O)O, CNS(=O)(=[OH+])CC(=O)O, 195.1
isopropyl: CC(C)CNS(=O)(=O)CC(=O)O, CC(C)CNS(=O)(=[OH+])CC(=O)O, 195.2
ethynyl: C#CCNS(=O)(=O)CC(=O)O, C#CCNS(=O)(=[OH+])CC(=O)O, 195.5
vinyl: C=CCNS(=O)(=O)CC(=O)O, C=CCNS(=O)(=[OH+])CC(=O)O, 195.7
phenyl: O=C(O)CS(=O)(=O)NCc1ccccc1, O=C(O)CS(=O)(=[OH+])NCc1ccccc1, 196.1
methyl: CCNS(=O)(=O)CC(=O)O, CCNS(=O)(=[OH+])CC(=O)O, 197.0
methoxy: COCNS(=O)(=O)CC(=O)O, COCNS(=O)(=[OH+])CC(=O)O, 197.4
ethyl: CCCNS(=O)(=O)CC(=O)O, CCCNS(=O)(=[OH+])CC(=O)O, 197.5
cyclopropyl: O=C(O)CS(=O)(=O)NCC1CC1, O=C(O)CS(=O)(=[OH+])NCC1CC1, 197.7
tert-butyl: CC(C)(C)CNS(=O)(=O)CC(=O)O, CC(C)(C)CNS(=O)(=[OH+])CC(=O)O, 198.8
formyl: O=CCNS(=O)(=O)CC(=O)O, O=CCNS(=O)(=[OH+])CC(=O)O, 198.9
acetyl: CC(=O)CNS(=O)(=O)CC(=O)O, CC(=O)CNS(=O)(=[OH+])CC(=O)O, 199.3
methylsulfonyl: CS(=O)(=O)CNS(=O)(=O)CC(=O)O, CS(=O)(=O)CNS(=O)(=[OH+])CC(=O)O, 199.8
carboxy: O=C(O)CNS(=O)(=O)CC(=O)O, O=C(O)CNS(=O)(=[OH+])CC(=O)O, 201.0
hydroxymethyl: O=C(O)CS(=O)(=O)NCCO, O=C(O)CS(=O)(=[OH+])NCCO, 201.5
methoxycarbonyl: COC(=O)CNS(=O)(=O)CC(=O)O, COC(=O)CNS(=O)(=[OH+])CC(=O)O, 203.8
benzyl: O=C(O)CS(=O)(=O)NCCc1ccccc1, O=C(O)CS(=O)(=[OH+])NCCc1ccccc1, 204.6